**Effects of one substituent (computed, gas phase, 298.15 K, from a machine-learned potential, ±0.5 kcal/mol)**

**Bond dissociation enthalpy**

| substituent | molecule | product | bond dissociation enthalpy (kcal/mol) |
| --- | --- | --- | --- |
| phenyl | OC(CCl)Cc1ccccc1 | O[CH]CCl + [CH2]c1ccccc1 | 74.7 |
| dimethylamino | CN(C)CC(O)CCl | [CH2]N(C)C + O[CH]CCl | 78.9 |
| mercapto | OC(CS)CCl | O[CH]CCl + [CH2]S | 80.3 |
| acetyl | CC(=O)CC(O)CCl | [CH2]C(C)=O + O[CH]CCl | 81.9 |
| carboxy | O=C(O)CC(O)CCl | [CH2]C(=O)O + O[CH]CCl | 82.3 |
| acetamido | CC(=O)NCC(O)CCl | [CH2]NC(C)=O + O[CH]CCl | 82.8 |
| hydroxy | OCC(O)CCl | [CH2]O + O[CH]CCl | 84.3 |
| chloro | OC(CCl)CCl | O[CH]CCl + [CH2]Cl | 84.5 |
| carbamoyl | NC(=O)CC(O)CCl | [CH2]C(N)=O + O[CH]CCl | 85.2 |
| acetoxy | CC(=O)OCC(O)CCl | [CH2]OC(C)=O + O[CH]CCl | 85.7 |
| methyl | CCC(O)CCl | [CH2]C + O[CH]CCl | 85.7 |
| bromo | OC(CCl)CBr | O[CH]CCl + [CH2]Br | 85.8 |
| H | CC(O)CCl | [CH3] + O[CH]CCl | 86.7 |
| benzyl | OC(CCl)CCc1ccccc1 | O[CH]CCl + [CH2]Cc1ccccc1 | 87.4 |
| methylsulfonyl | CS(=O)(=O)CC(O)CCl | [CH2]S(C)(=O)=O + O[CH]CCl | 89.7 |

**Proton affinity**

| substituent | molecule | product | proton affinity (kcal/mol) |
| --- | --- | --- | --- |
| cyano | CSc1ccnc(C#N)c1 | CSc1cc[nH+]c(C#N)c1 | 216.3 |
| nitro | CSc1ccnc([N+](=O)[O-])c1 | CSc1cc[nH+]c([N+](=O)[O-])c1 | 216.5 |
| fluoro | CSc1ccnc(F)c1 | CSc1cc[nH+]c(F)c1 | 218.9 |
| trifluoromethyl | CSc1ccnc(C(F)(F)F)c1 | CSc1cc[nH+]c(C(F)(F)F)c1 | 219.1 |
| methylsulfonyl | CSc1ccnc(S(C)(=O)=O)c1 | CSc1cc[nH+]c(S(C)(=O)=O)c1 | 221.2 |
| chloro | CSc1ccnc(Cl)c1 | CSc1cc[nH+]c(Cl)c1 | 222.6 |
| bromo | CSc1ccnc(Br)c1 | CSc1cc[nH+]c(Br)c1 | 223.3 |
| hydroxy | CSc1ccnc(O)c1 | CSc1cc[nH+]c(O)c1 | 223.8 |
| carboxy | CSc1ccnc(C(=O)O)c1 | CSc1cc[nH+]c(C(=O)O)c1 | 224.2 |
| formyl | CSc1ccnc(C=O)c1 | CSc1cc[nH+]c(C=O)c1 | 224.5 |
| mercapto | CSc1ccnc(S)c1 | CSc1cc[nH+]c(S)c1 | 225.2 |
| carbamoyl | CSc1ccnc(C(N)=O)c1 | CSc1cc[nH+]c(C(N)=O)c1 | 225.4 |
| methoxy | COc1cc(SC)ccn1 | COc1cc(SC)cc[nH+]1 | 225.7 |
| acetyl | CSc1ccnc(C(C)=O)c1 | CSc1cc[nH+]c(C(C)=O)c1 | 228.1 |
| methylthio | CSc1ccnc(SC)c1 | CSc1cc[nH+]c(SC)c1 | 228.8 |
| H | CSc1ccncc1 | CSc1cc[nH+]cc1 | 229.0 |
| ethynyl | C#Cc1cc(SC)ccn1 | C#Cc1cc(SC)cc[nH+]1 | 229.1 |
| acetoxy | CSc1ccnc(OC(C)=O)c1 | CSc1cc[nH+]c(OC(C)=O)c1 | 230.3 |
| vinyl | C=Cc1cc(SC)ccn1 | C=Cc1cc(SC)cc[nH+]1 | 230.9 |
| methoxycarbonyl | COC(=O)c1cc(SC)ccn1 | COC(=O)c1cc(SC)cc[nH+]1 | 231.5 |
| amino | CSc1ccnc(N)c1 | CSc1cc[nH+]c(N)c1 | 231.7 |
| cyclopropyl | CSc1ccnc(C2CC2)c1 | CSc1cc[nH+]c(C2CC2)c1 | 232.3 |
| methyl | CSc1ccnc(C)c1 | CSc1cc[nH+]c(C)c1 | 232.4 |
| hydroxymethyl | CSc1ccnc(CO)c1 | CSc1cc[nH+]c(CO)c1 | 232.6 |
| ethyl | CCc1cc(SC)ccn1 | CCc1cc(SC)cc[nH+]1 | 233.0 |
| isopropyl | CSc1ccnc(C(C)C)c1 | CSc1cc[nH+]c(C(C)C)c1 | 233.6 |
| phenyl | CSc1ccnc(-c2ccccc2)c1 | CSc1cc[nH+]c(-c2ccccc2)c1 | 233.9 |
| tert-butyl | CSc1ccnc(C(C)(C)C)c1 | CSc1cc[nH+]c(C(C)(C)C)c1 | 234.3 |
| benzyl | CSc1ccnc(Cc2ccccc2)c1 | CSc1cc[nH+]c(Cc2ccccc2)c1 | 236.5 |
| dimethylamino | CSc1ccnc(N(C)C)c1 | CSc1cc[nH+]c(N(C)C)c1 | 237.1 |
| aminomethyl | CSc1ccnc(CN)c1 | CSc1cc[nH+]c(CN)c1 | 238.6 |